Calculated effects of one substituent (gas phase, 298.15 K, from a machine-learned potential, ±2 kJ/mol)

Bond dissociation enthalpy:

substituent: molecule | product | bond dissociation enthalpy (kJ/mol)
- 4-nitrophenyl: O=C(Cc1ccc([N+](=O)[O-])cc1)CC(O)Cl | [CH2]C(=O)Cc1ccc([N+](=O)[O-])cc1 + O[CH]Cl | 351.3
- H: CC(=O)CC(O)Cl | [CH2]C(C)=O + O[CH]Cl | 352.5
- 4-methoxyphenyl: COc1ccc(CC(=O)CC(O)Cl)cc1 | [CH2]C(=O)Cc1ccc(OC)cc1 + O[CH]Cl | 354.4
- 2-hydroxyethyl: O=C(CCCO)CC(O)Cl | [CH2]C(=O)CCCO + O[CH]Cl | 355.8
- methoxymethyl: COCCC(=O)CC(O)Cl | [CH2]C(=O)CCOC + O[CH]Cl | 352.1
- cyano: N#CCC(=O)CC(O)Cl | [CH2]C(=O)CC#N + O[CH]Cl | 343.9

- trimethylsilyl: C=CC(SC#N)[Si](C)(C)C | [CH]=C + C[Si](C)(C)[CH]SC#N | 389.8
- 2-oxopropyl: C=CC(CC(C)=O)SC#N | [CH]=C + CC(=O)C[CH]SC#N | 406.5
- 2-furyl: C=CC(SC#N)c1ccco1 | [CH]=C + N#CS[CH]c1ccco1 | 353.3
- H: C=CCSC#N | [CH]=C + [CH2]SC#N | 407.6
- 4-fluorophenyl: C=CC(SC#N)c1ccc(F)cc1 | [CH]=C + N#CS[CH]c1ccc(F)cc1 | 366.8
- dimethylphosphino: C=CC(SC#N)P(C)C | [CH]=C + CP(C)[CH]SC#N | 391.5
- acetyl: C=CC(SC#N)C(C)=O | [CH]=C + CC(=O)[CH]SC#N | 369.4
- 4-chlorophenyl: C=CC(SC#N)c1ccc(Cl)cc1 | [CH]=C + N#CS[CH]c1ccc(Cl)cc1 | 364.6
- bromo: C=CC(Br)SC#N | [CH]=C + N#CS[CH]Br | 407.7
- 4-aminophenyl: C=CC(SC#N)c1ccc(N)cc1 | [CH]=C + N#CS[CH]c1ccc(N)cc1 | 363.6
- benzyl: C=CC(Cc1ccccc1)SC#N | [CH]=C + N#CS[CH]Cc1ccccc1 | 405.4
- methylthio: C=CC(SC)SC#N | [CH]=C + CS[CH]SC#N | 387.5

Proton affinity:

substituent: molecule | product | proton affinity (kJ/mol)
- acetamido: CC(=O)NC1CC(=O)N(C)C1 | CC(=O)NC1CC(=[OH+])N(C)C1 | 930.0
- hydroxy: CN1CC(O)CC1=O | CN1CC(O)CC1=[OH+] | 909.5
- hydroxymethyl: CN1CC(CO)CC1=O | CN1CC(CO)CC1=[OH+] | 930.3
- aminomethyl: CN1CC(CN)CC1=O | CN1CC(CN)CC1=[OH+] | 929.3
- methoxy: COC1CC(=O)N(C)C1 | COC1CC(=[OH+])N(C)C1 | 915.7
- trifluoromethyl: CN1CC(C(F)(F)F)CC1=O | CN1CC(C(F)(F)F)CC1=[OH+] | 885.4
- carbamoyl: CN1CC(C(N)=O)CC1=O | CN1CC(C(N)=O)CC1=[OH+] | 918.6
- chloro: CN1CC(Cl)CC1=O | CN1CC(Cl)CC1=[OH+] | 891.8
- nitro: CN1CC([N+](=O)[O-])CC1=O | CN1CC([N+](=O)[O-])CC1=[OH+] | 874.6
- acetoxy: CC(=O)OC1CC(=O)N(C)C1 | CC(=O)OC1CC(=[OH+])N(C)C1 | 910.2
- methoxycarbonyl: COC(=O)C1CC(=O)N(C)C1 | COC(=O)C1CC(=[OH+])N(C)C1 | 912.6
- phenyl: CN1CC(c2ccccc2)CC1=O | CN1CC(c2ccccc2)CC1=[OH+] | 917.5